Calculated reaction enthalpies from bond strengths (gas phase, 298.15 K, bond dissociation enthalpies in kcal/mol, from a machine-learned potential, ±0.5 kcal/mol)

NC(=O)CC#CCBr + C -> CBr + CC#CCC(N)=O; broken Br-C in NC(=O)CC#CCBr 57.5, C-H in C 104.7; formed Br-C in CBr 70.2, C-H in CC#CCC(N)=O 91.2; ΔH 162.2 - 161.4 = 0.8 kcal/mol

NC(=O)CC#CCC(N)=O + Br -> NC(=O)CBr + C#CCC(N)=O; broken C-C in NC(=O)CC#CCC(N)=O 123.2, Br-H in Br 87.2; formed C-Br in NC(=O)CBr 66.2, C-H in C#CCC(N)=O 133.6; ΔH 210.4 - 199.8 = 10.6 kcal/mol

NC(=O)CC#CCCl + S -> NC(=O)CS + C#CCCl; broken C-C in NC(=O)CC#CCCl 123.3, S-H in S 90.9; formed C-S in NC(=O)CS 71.5, C-H in C#CCCl 133.9; ΔH 214.2 - 205.4 = 8.8 kcal/mol

NC(=O)CC#CC[N+](=O)[O-] + F -> O=[N+]([O-])CF + C#CCC(N)=O; broken C-C in NC(=O)CC#CC[N+](=O)[O-] 123.0, F-H in F 136.3; formed C-F in O=[N+]([O-])CF 108.8, C-H in C#CCC(N)=O 133.6; ΔH 259.3 - 242.4 = 16.9 kcal/mol